## Acidities, computed (isolated molecules, 298.15 K, from a machine-learned potential, ±0.02 eV)

### C=CCC(=O)OCCO

ion formed: atom | deprotonation enthalpy (eV)
- C=C[CH-]C(=O)OCCO: C | 15.008
- C=CCC(=O)OCC[O-]: O | 16.055

### C=CCC(=O)OCCl

- C=C[CH-]C(=O)OCCl: C | 14.974

### C=CCC(=O)OCN

- C=C[CH-]C(=O)OCN: C | 15.290